**Vibrations (calculated, isolated molecules, harmonic)**

O=C(OCNO)n1cc(/C=N\c2nnon2)nc1C(F)(F)F, C8H6F3N7O4

Frequencies (harmonic, cm-1): 13, 16, 21, 38, 56, 65, 77, 97, 117, 126, 136, 190, 208, 238, 269, 286, 305, 331, 339, 382, 404, 428, 438, 522, 561, 569, 588, 604, 645, 658, 669, 682, 726, 746, 751, 771, 786, 830, 841, 858, 869, 900, 925, 975, 993, 1020, 1046, 1076, 1079, 1128, 1172, 1210, 1231, 1233, 1247, 1274, 1279, 1318, 1329, 1377, 1385, 1405, 1426, 1448, 1469, 1483, 1510, 1563, 1588, 1593, 1722, 1834, 3114, 3161, 3197, 3313, 3521, 3828
Zero-point energy: 111.0 kcal/mol
Entropy at 298.15 K (vibrations below 60 cm^-1 counted as 60): 606.3 J/(mol K)
Rotational constants (GHz): 0.336, 0.213, 0.142

CCc1ccnc(S(C)(=O)=O)c1, C8H11NO2S

Frequencies (harmonic, cm-1): 25, 34, 105, 137, 150, 198, 223, 258, 283, 310, 321, 353, 400, 460, 508, 526, 545, 639, 726, 754, 777, 796, 865, 869, 929, 975, 981, 994, 998, 1010, 1078, 1092, 1113, 1142, 1188, 1256, 1264, 1294, 1322, 1348, 1361, 1374, 1416, 1431, 1454, 1466, 1497, 1504, 1506, 1517, 1601, 1645, 3043, 3052, 3066, 3095, 3125, 3128, 3171, 3178, 3189, 3195, 3204
Zero-point energy: 115.0 kcal/mol
Entropy at 298.15 K (vibrations below 60 cm^-1 counted as 60): 451.9 J/(mol K)
Rotational constants (GHz): 1.615, 0.514, 0.439